## Calculated proton affinities (gas phase, 298.15 K, machine-learned potential, ±1.9 kJ/mol)

### O=C(O)CCc1ccco1

ion formed            atom  proton affinity (kJ/mol)
OC(=[OH+])CCc1ccco1   O     849.6
O=C([OH2+])CCc1ccco1  O     771.6

### O=C(O)CCc1cccs1

ion formed           atom  proton affinity (kJ/mol)
OC(=[OH+])CCc1cccs1  O     833.4

### O=CCCC1CO1

ion formed      atom  proton affinity (kJ/mol)
O=CCCC1C[OH+]1  O     866.3

### O=CCCCC(=O)O

ion formed        atom  proton affinity (kJ/mol)
O=CCCCC(O)=[OH+]  O     868.7

### O=CCCCCO

ion formed     atom  proton affinity (kJ/mol)
O=CCCCC[OH2+]  O     878.1
OCCCCC=[OH+]   O     874.2